## Calculated conformers (gas phase, atoms numbered as in the SMILES, hydrogens last, machine-learned potential, ±0.1 kcal/mol)

### CO[C@]1(C(=O)O)CCCOC1

conformer: shape | relative energy (kcal/mol)
1: C1-O2-C3-C4 -83°; O2-C3-C4-O5 163°; C3-C4-O6-H15 3°; O2 on C3 axial; C4 on C3 equatorial; hydrogen bond O6-H···O2 1.95 Å | 0.00
2: C1-O2-C3-C4 60°; O2-C3-C4-O5 -119°; C3-C4-O6-H15 -180°; O2 on C3 equatorial; C4 on C3 axial | 0.91
3: C1-O2-C3-C4 -75°; O2-C3-C4-O5 -1°; C3-C4-O6-H15 179°; O2 on C3 axial; C4 on C3 equatorial | 1.26
4: C1-O2-C3-C4 68°; O2-C3-C4-O5 -152°; C3-C4-O6-H15 177°; O2 on C3 axial; C4 on C3 equatorial | 2.12
5: C1-O2-C3-C4 72°; O2-C3-C4-O5 3°; C3-C4-O6-H15 -178°; O2 on C3 axial; C4 on C3 equatorial | 2.38

### CSC[C@H](F)C(C)=O

1: C1-S2-C3-C4 -81°; S2-C3-C4-F5 64°; C3-C4-C6-C7 118° | 0.00
2: C1-S2-C3-C4 106°; S2-C3-C4-F5 67°; C3-C4-C6-C7 123° | 0.50
3: C1-S2-C3-C4 78°; S2-C3-C4-F5 -68°; C3-C4-C6-C7 123° | 0.82
4: C1-S2-C3-C4 -77°; S2-C3-C4-F5 -67°; C3-C4-C6-C7 114° | 1.44

### C=C/C=C(/CN)C(=O)C(=C)C

1: C1-C2-C3-C4 -180°; C3-C4-C5-N6 126°; C4-C5-N6-H18 -51°; C3-C4-C7-O8 125°; C4-C7-C9-C10 -14° | 0.00
2: C1-C2-C3-C4 -179°; C3-C4-C5-N6 5°; C4-C5-N6-H18 72°; C3-C4-C7-O8 -117°; C4-C7-C9-C10 7° | 0.34
3: C1-C2-C3-C4 -178°; C3-C4-C5-N6 133°; C4-C5-N6-H18 176°; C3-C4-C7-O8 -55°; C4-C7-C9-C10 -28° | 0.45
4: C1-C2-C3-C4 180°; C3-C4-C5-N6 -9°; C4-C5-N6-H18 169°; C3-C4-C7-O8 -119°; C4-C7-C9-C10 7° | 0.70

### C=C/C=C(\CN)C(=O)C(=C)C

1: C1-C2-C3-C4 178°; C3-C4-C5-N6 -91°; C4-C5-N6-H18 -61°; C3-C4-C7-O8 148°; C4-C7-C9-C10 -33° | 0.00
2: C1-C2-C3-C4 179°; C3-C4-C5-N6 132°; C4-C5-N6-H18 73°; C3-C4-C7-O8 150°; C4-C7-C9-C10 -37° | 0.71
3: C1-C2-C3-C4 179°; C3-C4-C5-N6 -98°; C4-C5-N6-H18 -62°; C3-C4-C7-O8 162°; C4-C7-C9-C10 117° | 2.26
4: C1-C2-C3-C4 36°; C3-C4-C5-N6 -90°; C4-C5-N6-H18 -177°; C3-C4-C7-O8 147°; C4-C7-C9-C10 -34° | 2.58
5: C1-C2-C3-C4 -179°; C3-C4-C5-N6 -116°; C4-C5-N6-H18 172°; C3-C4-C7-O8 -173°; C4-C7-C9-C10 -101° | 2.89

### CO[C@]1(CCCn2ccnc2)C[C@H]2CCS[C@@H]2S1

1: C1-O2-C3-C4 -60°; O2-C3-C4-C5 -55°; C3-C4-C5-C6 171°; C4-C5-C6-N7 -64°; C5-C6-N7-C8 -69° | 0.00
2: C1-O2-C3-C4 176°; O2-C3-C4-C5 57°; C3-C4-C5-C6 178°; C4-C5-C6-N7 -55°; C5-C6-N7-C8 -62° | 0.11
3: C1-O2-C3-C4 176°; O2-C3-C4-C5 57°; C3-C4-C5-C6 -78°; C4-C5-C6-N7 -54°; C5-C6-N7-C8 -71° | 0.36
4: C1-O2-C3-C4 178°; O2-C3-C4-C5 -60°; C3-C4-C5-C6 -174°; C4-C5-C6-N7 63°; C5-C6-N7-C8 -97° | 1.01
5: C1-O2-C3-C4 178°; O2-C3-C4-C5 -65°; C3-C4-C5-C6 77°; C4-C5-C6-N7 59°; C5-C6-N7-C8 74° | 1.62

### CO[C@]1(CCCn2ccnc2)C[C@@H]2CCS[C@@H]2S1

1: C1-O2-C3-C4 -61°; O2-C3-C4-C5 -54°; C3-C4-C5-C6 176°; C4-C5-C6-N7 178°; C5-C6-N7-C8 66° | 0.00
2: C1-O2-C3-C4 -64°; O2-C3-C4-C5 -44°; C3-C4-C5-C6 -74°; C4-C5-C6-N7 -54°; C5-C6-N7-C8 -53° | 0.55
3: C1-O2-C3-C4 -70°; O2-C3-C4-C5 -68°; C3-C4-C5-C6 61°; C4-C5-C6-N7 58°; C5-C6-N7-C8 -152° | 0.81
4: C1-O2-C3-C4 -71°; O2-C3-C4-C5 -69°; C3-C4-C5-C6 59°; C4-C5-C6-N7 57°; C5-C6-N7-C8 -150° | 0.92
5: C1-O2-C3-C4 -64°; O2-C3-C4-C5 -177°; C3-C4-C5-C6 179°; C4-C5-C6-N7 57°; C5-C6-N7-C8 -99° | 1.02